**Acidities of C#CCC1=CCCC1 (calculated, gas phase, 298.15 K, ±0.5 kcal/mol)**

ion formed: atom; deprotonation enthalpy (kcal/mol)
[C-]#CCC1=CCCC1: C; 379.4